# Calculated enthalpies of isomers (gas phase, 298.15 K)

## C7H6BF3N2O3 (±3 kJ/mol)

isomer: relative enthalpy (kJ/mol)
O=C(CC(F)(F)F)c1nnccc1B(O)O: 0
O/N=C\OB(O)c1ccc(C(F)(F)F)cn1: 80

## C17H20N2O3S2 (±1.4 kJ/mol)

CN(c1cccc2ccccc12)[C@]12CCO[C@H]1SC[C@H]2S(N)(=O)=O: 0
CN(c1cccc2ccccc12)[C@]12CCO[C@H]1SC[C@@H]2S(N)(=O)=O: 3
CN(c1cccc2ccccc12)[C@]12CCO[C@@H]1SC[C@H]2S(N)(=O)=O: 64
CN(c1cccc2ccccc12)[C@]12CCO[C@@H]1SC[C@@H]2S(N)(=O)=O: 87